Computed tautomers (isolated molecules, 298.15 K, ±0.6 kcal/mol):

tautomer A                     tautomer B                  ΔH (A to B) (kcal/mol)  ΔG (A to B) (kcal/mol)  B at equilibrium (%)
OC(=S)C(O)=CF                  O=C(S)C(=O)CF               -6.5                    -7.3                    >99
O=C(S)C(O)=CF                  O=C(S)C(=O)CF               -4.5                    -4.6                    >99
O=C(CF)C(O)=S                  O=C(S)C(=O)CF               -3.4                    -3.9                    >99
CC(=O)NC1CCCCC1=C(N)O          CC(=O)NC1CCCCC1C(N)=O       -23.4                   -23.5                   >99
CC(O)=NC1CCCCC1C(N)=O          CC(=O)NC1CCCCC1C(N)=O       -12.7                   -12.5                   >99
CC(O)=NC1CCCCC1=C(N)O          CC(=O)NC1CCCCC1C(N)=O       -36.7                   -37.3                   >99
CC(=O)NC1CCCCC1C(=N)O          CC(=O)NC1CCCCC1C(N)=O       -15.4                   -15.2                   >99
C=C1NC(CP(C)C)=NS1             Cc1nc(CP(C)C)ns1            -20.4                   -20.5                   >99
C=C1N=C(CP(C)C)NS1             Cc1nc(CP(C)C)ns1            -26.4                   -26.7                   >99
CC(=O)Nc1cccc(N=C(O)CF)c1      CC(=O)Nc1cccc(NC(=O)CF)c1   -15.4                   -15.1                   >99
C=C(O)Nc1cccc(N=C(O)CF)c1      CC(=O)Nc1cccc(NC(=O)CF)c1   -39.8                   -40.0                   >99
CC(=O)Nc1cccc(NC(O)=CF)c1      CC(=O)Nc1cccc(NC(=O)CF)c1   -27.7                   -27.6                   >99
CC(O)=Nc1cccc(NC(=O)CF)c1      CC(=O)Nc1cccc(NC(=O)CF)c1   -10.2                   -10.7                   >99
CC(C)(C)CC(O)=NC1=CC(=O)CC=C1  CC(C)(C)CC(=O)Nc1cccc(O)c1  -27.1                   -26.3                   >99
CC(C)(C)C=C(O)NC1=CC=CC(=O)C1  CC(C)(C)CC(=O)Nc1cccc(O)c1  -40.8                   -39.7                   >99
CC(C)(C)CC(O)=Nc1cccc(O)c1     CC(C)(C)CC(=O)Nc1cccc(O)c1  -11.7                   -11.6                   >99
CC(C)(C)CC(=O)N=C1C=CCC(=O)C1  CC(C)(C)CC(=O)Nc1cccc(O)c1  -25.7                   -24.7                   >99
C=CC=C(O)OC                    C=CCC(=O)OC                 -19.8                   -20.3                   >99